# Computed bond dissociation enthalpy by substituent (isolated molecules, 298.15 K, machine-learned potential, ±0.5 kcal/mol)

| substituent | molecule | product | bond dissociation enthalpy (kcal/mol) |
| --- | --- | --- | --- |
| ethyl | CCc1ccc(OC)nn1 | CCc1[c]cc(OC)nn1 + [H] | 111.0 |
| methylsulfonyl | COc1ccc(S(C)(=O)=O)nn1 | COc1c[c]c(S(C)(=O)=O)nn1 + [H] | 114.5 |
| fluoro | COc1ccc(F)nn1 | COc1c[c]c(F)nn1 + [H] | 113.4 |
| methylthio | COc1ccc(SC)nn1 | COc1c[c]c(SC)nn1 + [H] | 111.9 |
| isopropyl | COc1ccc(C(C)C)nn1 | COc1c[c]c(C(C)C)nn1 + [H] | 110.6 |
| amino | COc1ccc(N)nn1 | COc1c[c]c(N)nn1 + [H] | 111.0 |
| cyano | COc1ccc(C#N)nn1 | COc1c[c]c(C#N)nn1 + [H] | 113.1 |
| hydroxymethyl | COc1ccc(CO)nn1 | COc1c[c]c(CO)nn1 + [H] | 111.8 |
| tert-butyl | COc1ccc(C(C)(C)C)nn1 | COc1c[c]c(C(C)(C)C)nn1 + [H] | 110.1 |
| bromo | COc1ccc(Br)nn1 | COc1c[c]c(Br)nn1 + [H] | 112.9 |
| acetamido | COc1ccc(NC(C)=O)nn1 | COc1c[c]c(NC(C)=O)nn1 + [H] | 113.1 |
| phenyl | COc1ccc(-c2ccccc2)nn1 | COc1c[c]c(-c2ccccc2)nn1 + [H] | 110.2 |
| methoxy | COc1ccc(OC)nn1 | COc1[c]cc(OC)nn1 + [H] | 113.0 |
| methyl | COc1ccc(C)nn1 | COc1c[c]c(C)nn1 + [H] | 110.9 |
| carboxy | COc1ccc(C(=O)O)nn1 | COc1c[c]c(C(=O)O)nn1 + [H] | 114.9 |
| aminomethyl | COc1ccc(CN)nn1 | COc1c[c]c(CN)nn1 + [H] | 111.5 |
| vinyl | C=Cc1ccc(OC)nn1 | C=Cc1[c]cc(OC)nn1 + [H] | 110.6 |
| ethynyl | C#Cc1ccc(OC)nn1 | C#Cc1[c]cc(OC)nn1 + [H] | 112.4 |
| formyl | COc1ccc(C=O)nn1 | COc1c[c]c(C=O)nn1 + [H] | 114.0 |
| acetoxy | COc1ccc(OC(C)=O)nn1 | COc1c[c]c(OC(C)=O)nn1 + [H] | 113.0 |
| chloro | COc1ccc(Cl)nn1 | COc1c[c]c(Cl)nn1 + [H] | 113.0 |
| methoxycarbonyl | COC(=O)c1ccc(OC)nn1 | COC(=O)c1[c]cc(OC)nn1 + [H] | 113.7 |
| trifluoromethyl | COc1ccc(C(F)(F)F)nn1 | COc1c[c]c(C(F)(F)F)nn1 + [H] | 113.0 |
| acetyl | COc1ccc(C(C)=O)nn1 | COc1c[c]c(C(C)=O)nn1 + [H] | 114.0 |
| H | COc1cccnn1 | COc1c[c]cnn1 + [H] | 111.7 |
| carbamoyl | COc1ccc(C(N)=O)nn1 | COc1c[c]c(C(N)=O)nn1 + [H] | 114.7 |
| benzyl | COc1ccc(Cc2ccccc2)nn1 | COc1c[c]c(Cc2ccccc2)nn1 + [H] | 111.6 |
| cyclopropyl | COc1ccc(C2CC2)nn1 | COc1c[c]c(C2CC2)nn1 + [H] | 111.3 |
| mercapto | COc1ccc(S)nn1 | COc1c[c]c(S)nn1 + [H] | 111.9 |
| nitro | COc1ccc([N+](=O)[O-])nn1 | COc1c[c]c([N+](=O)[O-])nn1 + [H] | 114.2 |
| hydroxy | COc1ccc(O)nn1 | COc1c[c]c(O)nn1 + [H] | 113.2 |
| dimethylamino | COc1ccc(N(C)C)nn1 | COc1c[c]c(N(C)C)nn1 + [H] | 109.1 |